Geometry and vibrations, computed (isolated molecules, Å, at the energy minimum)

C[Si](C)(C)C(=O)CCC(=O)C(N)=O, C8H15NO3Si

Vibrational wavenumbers, cm⁻¹: 11, 13, 33, 53, 96, 101, 119, 128, 148, 163, 171, 193, 203, 209, 248, 280, 297, 347, 375, 394, 417, 472, 527, 604, 618, 635, 674, 682, 704, 710, 730, 760, 768, 775, 865, 866, 871, 927, 967, 996, 1066, 1085, 1114, 1188, 1238, 1290, 1291, 1297, 1356, 1377, 1423, 1438, 1448, 1456, 1457, 1459, 1466, 1470, 1476, 1602, 1694, 1761, 1783, 3028, 3030, 3034, 3035, 3064, 3076, 3110, 3112, 3113, 3114, 3118, 3120, 3126, 3602, 3746
Zero-point energy: 139.8 kcal/mol
Entropy at 298.15 K (vibrations below 60 cm^-1 counted as 60): 559.8 J/(mol K)
Rotational constants (GHz): 1.501, 0.315, 0.304

28
C8H15NO3Si
O 1.9556 -1.0369 0.7240
H -3.8585 0.5555 0.1623
C 1.7568 1.3536 0.7829
H 2.6175 1.9333 0.4438
H 0.4248 2.1853 -0.6982
C -3.4402 -0.4080 -0.1288
C 2.2585 0.0165 1.2403
H 3.2050 -1.9971 2.3496
H -0.1483 -1.7020 -2.0552
C -0.5697 0.5524 0.2158
Si -1.8294 -0.1943 -1.0287
C -1.1137 -1.8317 -1.5649
H 4.2180 -1.3107 3.5991
H -2.6749 0.5344 -3.2352
H 1.0822 0.6241 -1.1386
N 3.5898 -1.2018 2.8259
C -1.9952 0.9553 -2.4925
H -1.7826 -2.3348 -2.2650
C 3.2336 0.0323 2.4268
H -3.2889 -0.9915 0.7788
H -2.3915 1.9261 -2.1927
H 1.3709 1.8771 1.6573
O 3.6199 1.0777 2.9117
C 0.7051 1.2075 -0.2955
H -0.9637 -2.4865 -0.7063
H -4.1724 -0.9223 -0.7526
O -0.7752 0.4672 1.4168
H -1.0338 1.1192 -2.9810

FC(F)(F)C1=C[C@H]([C@@H]2CO2)C1, C7H7F3O

Vibrational wavenumbers, cm⁻¹: 44, 56, 68, 158, 188, 213, 280, 369, 417, 462, 465, 509, 591, 605, 747, 789, 859, 891, 905, 925, 944, 982, 1014, 1094, 1102, 1125, 1157, 1171, 1177, 1190, 1198, 1220, 1230, 1267, 1288, 1300, 1376, 1460, 1484, 1534, 1696, 3068, 3080, 3113, 3121, 3128, 3209, 3226
Zero-point energy: 82.2 kcal/mol
Entropy at 298.15 K (vibrations below 60 cm^-1 counted as 60): 419.3 J/(mol K)
Rotational constants (GHz): 3.096, 0.494, 0.477

18
C7H7F3O
F 0.0425 1.7960 3.2682
H 2.1211 0.8676 -0.0778
C 1.1525 0.5097 0.2364
H -0.6223 0.1547 -1.9384
F 1.2694 2.8988 1.8764
H -0.9265 -0.8190 1.7154
C -0.7439 -0.1684 0.8628
O 0.7908 -1.3130 -2.5089
C -0.4309 -2.0099 -2.2434
C 0.2334 0.9587 1.0969
H -1.1310 -2.0311 -3.0678
C 0.3241 -0.7007 -0.1540
C -0.1306 -0.7443 -1.5780
C 0.1720 2.1471 1.9814
H -1.6925 0.1217 0.4126
H 0.7679 -1.6574 0.1224
F -0.8805 2.9228 1.6851
H -0.3155 -2.9330 -1.6891

C=C[C@H](CF)C[C@@H](C)C=C, C9H15F

Vibrational wavenumbers, cm⁻¹: 40, 70, 84, 101, 133, 158, 221, 272, 286, 305, 326, 350, 389, 440, 559, 613, 672, 729, 800, 841, 912, 931, 937, 940, 982, 987, 1021, 1029, 1034, 1044, 1095, 1135, 1148, 1168, 1198, 1240, 1274, 1295, 1315, 1329, 1341, 1357, 1373, 1398, 1412, 1420, 1458, 1467, 1491, 1504, 1515, 1516, 1689, 1693, 3013, 3023, 3034, 3034, 3055, 3076, 3107, 3112, 3119, 3138, 3144, 3154, 3156, 3233, 3240
Zero-point energy: 138.2 kcal/mol
Entropy at 298.15 K (vibrations below 60 cm^-1 counted as 60): 446.3 J/(mol K)
Rotational constants (GHz): 1.803, 0.758, 0.642

25
C9H15F
H -2.4155 1.4973 2.2413
C -0.6827 0.4275 1.6651
H -1.8696 0.1529 3.3782
H 2.3036 -0.1608 -1.3693
H -1.5052 -0.1773 -0.9082
C -1.2102 2.3401 0.0998
C 2.6345 -1.1286 0.4569
C -0.4620 0.1392 -0.8130
H -0.8893 2.8279 -0.8198
H -0.0082 -0.3694 1.9604
H 3.6776 -0.8537 0.5156
H -1.1376 3.0620 0.9122
H 0.6932 1.4284 0.4339
C 0.2072 -1.9895 -1.9376
C 0.4230 -1.1078 -0.7206
C 1.8735 -0.7565 -0.5710
H -0.2071 0.6753 -1.7300
H -0.8451 -2.2551 -2.0427
H 0.8124 -2.8934 -1.8817
H 2.2315 -1.7216 1.2685
H 0.1193 -1.7110 0.1405
H -2.2596 2.0662 -0.0182
C -1.7106 0.7092 2.4657
C -0.3533 1.1119 0.3687
F 0.5803 -1.3130 -3.0947

CP(C)[C@H]1C[C@@](C(=O)Nc2ncc[nH]2)(C(F)(F)F)CCC[C@@H]1CF, C15H22F4N3OP

Vibrational wavenumbers, cm⁻¹: 24, 32, 40, 59, 67, 79, 91, 100, 111, 114, 131, 157, 166, 194, 201, 209, 223, 240, 256, 275, 290, 297, 305, 325, 335, 351, 374, 390, 399, 420, 424, 471, 481, 545, 580, 587, 609, 618, 657, 676, 681, 706, 711, 729, 738, 744, 747, 778, 796, 823, 824, 870, 871, 879, 901, 910, 918, 934, 950, 962, 973, 992, 1006, 1018, 1061, 1071, 1087, 1099, 1109, 1128, 1134, 1149, 1169, 1181, 1182, 1187, 1214, 1239, 1242, 1265, 1272, 1289, 1302, 1312, 1319, 1327, 1331, 1339, 1355, 1382, 1385, 1389, 1396, 1404, 1410, 1426, 1462, 1467, 1475, 1478, 1481, 1492, 1496, 1513, 1514, 1517, 1540, 1565, 1642, 1719, 2992, 3022, 3026, 3028, 3031, 3045, 3056, 3057, 3064, 3071, 3089, 3104, 3111, 3114, 3117, 3118, 3119, 3120, 3268, 3294, 3626, 3634
Zero-point energy: 233.0 kcal/mol
Entropy at 298.15 K (vibrations below 60 cm^-1 counted as 60): 680.1 J/(mol K)
Rotational constants (GHz): 0.271, 0.183, 0.142

46
C15H22F4N3OP
H -2.4495 -1.1888 3.9736
N 1.2789 0.9690 -1.8687
O 0.6814 2.2483 -0.1106
P 0.7647 -1.9730 1.5341
N 3.2017 2.1698 -1.0255
C 4.5494 2.1743 -1.3223
C 2.1465 -1.4641 0.4395
C -3.1330 0.9032 0.5170
H 2.6853 2.6806 -0.3284
H 2.9738 -2.1549 0.6009
H -2.3487 -1.7213 1.5650
F -0.7552 -0.1145 3.9541
H -0.0438 0.2516 1.3929
C -0.8669 -0.6487 -0.4014
C -1.5178 -1.1415 3.4086
H -3.6419 0.1089 2.4368
F -1.4686 1.8076 -3.0794
H -0.0233 -3.2544 -0.4481
N 3.4874 0.7151 -2.6804
H -3.9419 1.6182 0.6749
H 1.0148 0.2882 -2.5607
H -0.9590 -2.0644 3.5485
C -0.5239 -0.6877 1.0974
H 0.8870 -4.2368 0.7067
C -1.5329 0.6457 -2.4237
H 5.6057 0.9995 -2.8490
C -1.8035 -0.8480 1.9463
C 4.7015 1.2776 -2.3392
C 2.6334 1.2821 -1.8685
H 5.2456 2.7988 -0.7956
C 0.3785 1.4274 -0.9632
C 0.1481 -3.4412 0.6126
H 1.9081 -1.4648 -0.6245
F -0.8405 -0.2514 -3.1580
C -1.0193 0.7703 -0.9907
C -2.0122 1.6479 -0.2077
F -2.8052 0.2416 -2.4535
H -1.7945 -1.1967 -0.5763
H -0.7778 -3.7991 1.0639
H -2.4370 2.3795 -0.8955
H -0.1027 -1.1635 -0.9818
C -2.7324 0.3699 1.8895
H 2.4881 -0.4686 0.7265
H -3.5547 0.1108 -0.1034
H -1.4365 2.2169 0.5196
H -2.2575 1.1809 2.4477